Calculated conformers (gas phase, atoms numbered as in the SMILES, hydrogens last, machine-learned potential, ±0.004 eV)

CC(=O)N[C@@H](Br)Cc1ccccc1:

conformer: shape, ΔE (eV)
- 1: C1-C2-N4-C5 -170°; C2-N4-C5-Br6 85°; N4-C5-C7-C8 -50°; C5-C7-C8-C9 -90°, 0.000
- 2: C1-C2-N4-C5 -174°; C2-N4-C5-Br6 85°; N4-C5-C7-C8 -49°; C5-C7-C8-C9 -88°, 0.008
- 3: C1-C2-N4-C5 -178°; C2-N4-C5-Br6 93°; N4-C5-C7-C8 61°; C5-C7-C8-C9 -108°, 0.043
- 4: C1-C2-N4-C5 -176°; C2-N4-C5-Br6 91°; N4-C5-C7-C8 62°; C5-C7-C8-C9 -110°, 0.043
- 5: C1-C2-N4-C5 14°; C2-N4-C5-Br6 75°; N4-C5-C7-C8 -52°; C5-C7-C8-C9 -90°, 0.068

C=C[C@@H]1[C@@H]2[C@@H](O)CCCC[C@@]2(CO)CC[C@@H]1C#C[C@@H]1CC[C@@H](N)C1:

- 1: C1-C2-C3-C4 -88°; C4-C5-O6-H31 171°; C10-C11-C12-O13 54°; C11-C12-O13-H42 175°; C21-C22-N23-H54 54°; C2 on C3 axial; C5 on C4 equatorial; C10 on C11 equatorial; C12 on C11 axial; C17 on C16 equatorial, 0.000
- 2: C1-C2-C3-C4 -120°; C4-C5-O6-H31 -76°; C10-C11-C12-O13 58°; C11-C12-O13-H42 -67°; C21-C22-N23-H54 -60°; C2 on C3 axial; C5 on C4 equatorial; C10 on C11 equatorial; C12 on C11 axial; C17 on C16 equatorial, 0.026
- 3: C1-C2-C3-C4 -87°; C4-C5-O6-H31 69°; C10-C11-C12-O13 58°; C11-C12-O13-H42 -69°; C21-C22-N23-H54 -62°; C2 on C3 axial; C5 on C4 equatorial; C10 on C11 equatorial; C12 on C11 axial; C17 on C16 equatorial, 0.037
- 4: C1-C2-C3-C4 134°; C4-C5-O6-H31 -64°; C10-C11-C12-O13 55°; C11-C12-O13-H42 173°; C21-C22-N23-H54 177°; C2 on C3 axial; C5 on C4 equatorial; C10 on C11 equatorial; C12 on C11 axial; C17 on C16 equatorial, 0.053
- 5: C1-C2-C3-C4 130°; C4-C5-O6-H31 173°; C10-C11-C12-O13 54°; C11-C12-O13-H42 170°; C21-C22-N23-H54 176°; C2 on C3 axial; C5 on C4 equatorial; C10 on C11 equatorial; C12 on C11 axial; C17 on C16 equatorial, 0.064